# Reaction enthalpies from bond strengths, calculated (gas phase, 298.15 K, bond dissociation enthalpies in kcal/mol, ±0.6 kcal/mol)

C=CC(SC)SC#N + N (ammonia) -> C=CN + CSCSC#N: ΔH 6.3 kcal/mol
  broken: C-C in C=CC(SC)SC#N 92.6, N-H in N (ammonia) 107.2
  formed: C-N in C=CN 102.1, C-H in CSCSC#N 91.4

C#CCC=CSC(C=C)c1ccc(C)cc1 + O (water) -> C=CC(SC=CO)c1ccc(C)cc1 + C#CC (propyne): ΔH 4.1 kcal/mol
  broken: C-C in C#CCC=CSC(C=C)c1ccc(C)cc1 90.0, O-H in O (water) 118.6
  formed: C-O in C=CC(SC=CO)c1ccc(C)cc1 113.0, C-H in C#CC (propyne) 91.5